Computed conformers of CP(C)[C@@H]1C[C@H]2[C@@H](N)OCC[C@@]2(N)CCN1C(F)(F)F (gas phase, atoms numbered as in the SMILES, hydrogens last, from a machine-learned potential, ±0.004 eV)

conformer: shape, energy above the lowest (eV)
1: C1-P2-C4-C5 -59°; C6-C7-N8-H32 175°; C11-C12-N13-H38 59°; C15-N16-C17-F18 -62°; C5 on C6 equatorial; N8 on C7 axial; N13 on C12 equatorial; C14 on C12 axial, 0.000
2: C1-P2-C4-C5 -57°; C6-C7-N8-H32 78°; C11-C12-N13-H38 -177°; C15-N16-C17-F18 -161°, 0.012
3: C1-P2-C4-C5 98°; C6-C7-N8-H32 180°; C11-C12-N13-H38 -67°; C15-N16-C17-F18 81°; C5 on C6 axial; N8 on C7 equatorial; N13 on C12 axial; C14 on C12 equatorial, 0.017
4: C1-P2-C4-C5 107°; C6-C7-N8-H32 101°; C11-C12-N13-H38 54°; C15-N16-C17-F18 80°; C5 on C6 axial; N8 on C7 equatorial; N13 on C12 axial; C14 on C12 equatorial, 0.071
5: C1-P2-C4-C5 -176°; C6-C7-N8-H32 -176°; C11-C12-N13-H38 -178°; C15-N16-C17-F18 168°; C5 on C6 axial; N8 on C7 equatorial; N13 on C12 axial; C14 on C12 equatorial, 0.094